## Enthalpies of isomers (computed, isolated molecules, 298.15 K)

### C15H28N4O4S (±1 kcal/mol)

| isomer | ΔH relative to the lowest isomer listed (kcal/mol) |
| --- | --- |
| C=C[C@@]1(N[C@H](CCO[C@@H]2CCS[C@@H](N(C)C)C2)[N+](=O)[O-])CCON1 | 93.5 |
| CO[C@@]12C[C@@H](NCNO)N[C@@H](S)[C@](O)(C(C)(C)C)[C@]1(C#N)[C@@H](O)C2 | 41.9 |
| CO[C@@H]1C[C@@H](C[C@@H](CCO)C(C)(C)c2nn[nH]n2)C[C@H]1S(C)(=O)=O | 0.0 |

### C10H11NO2S (±0.6 kcal/mol)

| isomer | ΔH relative to the lowest isomer listed (kcal/mol) |
| --- | --- |
| CSc1cc2c(cc1[N+](=O)[O-])CCC2 | 46.3 |
| O=[N+]([O-])c1ccc2c(c1)CCCCS2 | 40.5 |
| O=C[C@@H]1CSCc2cccc(NO)c21 | 23.6 |
| C=Cc1cc(C=C)nc(S(C)(=O)=O)c1 | 17.6 |
| O=C(c1ccccn1)[C@@H]1CCSCO1 | 0.0 |

### C9H15FO (±0.2 kcal/mol)

| isomer | ΔH relative to the lowest isomer listed (kcal/mol) |
| --- | --- |
| C=CO[C@@H](F)/C=C\C(C)(C)C | 4.8 |
| C=CO[C@@H](F)/C=C/C(C)(C)C | 0.0 |

### C4H7FO2S (±0.18 kcal/mol)

| isomer | ΔH relative to the lowest isomer listed (kcal/mol) |
| --- | --- |
| C[S@@](=O)/C=C\[C@@H](O)F | 1.9 |
| C[S@@](=O)/C=C\[C@H](O)F | 1.0 |
| C[S@@](=O)/C=C/[C@H](O)F | 0.3 |
| C[S@@](=O)/C=C/[C@@H](O)F | 0.0 |

### C8H11F3O (±0.2 kcal/mol)

| isomer | ΔH relative to the lowest isomer listed (kcal/mol) |
| --- | --- |
| FC(F)(F)O[C@@H]1C[C@@H]1C1CCC1 | 0.8 |
| FC(F)(F)O[C@@H]1C[C@H]1C1CCC1 | 0.0 |

### C7H10N2O3 (±0.2 kcal/mol)

| isomer | ΔH relative to the lowest isomer listed (kcal/mol) |
| --- | --- |
| C=C[C@@H](O/C=C\C(N)=O)C(N)=O | 0.2 |
| C=C[C@@H](O/C=C/C(N)=O)C(N)=O | 0.0 |

### C15H20F3N (±0.8 kcal/mol)

| isomer | ΔH relative to the lowest isomer listed (kcal/mol) |
| --- | --- |
| CC(C)(C)c1ccc(C(F)(F)F)c(CNC2CC2)c1 | 29.2 |
| C[C@@H](Nc1ccc(C(F)(F)F)cc1)C1CCCCC1 | 0.0 |

### C12H16N4O3 (±0.3 kcal/mol)

| isomer | ΔH relative to the lowest isomer listed (kcal/mol) |
| --- | --- |
| O=C(Nc1nnc2c(n1)CCO2)[C@@H]1CCC[C@@H]1CO | 1.9 |
| O=C(Nc1nnc2c(n1)CCO2)[C@@H]1CCC[C@H]1CO | 0.0 |